Distorted molecules: calculated positions (Å) and forces (meV/Å, ±9); atoms in the order of the SMILES, hydrogens last

C[Si](C)(C)[C@H]1CC(=O)NC1=O:

Energy above the relaxed shape: 2010 meV

C1: at (0.402, 1.920, -0.497); force (-711, 313, 2250)
Si2: at (0.802, 0.070, -0.550); force (2278, 880, -2801)
C3: at (0.959, -0.598, -2.448); force (-2331, 6330, 1223)
C4: at (2.429, -0.240, 0.311); force (-795, -1335, 394)
C5: at (-0.479, -0.905, 0.258); force (-1356, -3191, -975)
C6: at (-0.708, -0.691, 1.679); force (1862, 4853, 3217)
C7: at (-1.980, 0.187, 1.868); force (907, -1655, 1289)
O8: at (-2.358, 0.664, 2.925); force (-10, -180, -1866)
N9: at (-2.574, 0.104, 0.619); force (-1966, 2982, 3640)
C10: at (-1.804, -0.475, -0.271); force (-1856, -3277, -6290)
O11: at (-2.294, -0.787, -1.397); force (1750, 1064, 2211)
H12: at (1.160, 2.573, -0.906); force (423, -128, -238)
H13: at (-0.521, 2.147, -1.041); force (2, -7, 236)
H14: at (0.290, 2.294, 0.628); force (10, -845, -2214)
H15: at (1.692, 0.083, -2.970); force (-883, -671, 393)
H16: at (1.314, -1.515, -2.441); force (1455, -4554, -126)
H17: at (-0.087, -0.494, -2.889); force (1494, -348, 337)
H18: at (2.455, 0.068, 1.347); force (-262, -62, 406)
H19: at (3.251, 0.258, -0.125); force (871, 486, -866)
H20: at (2.606, -1.339, 0.265); force (95, 682, 124)
H21: at (-0.351, -2.058, -0.036); force (-260, 2534, 523)
H22: at (0.079, -0.033, 2.249); force (-840, -790, -1340)
H23: at (-0.695, -1.450, 2.367); force (-580, -2510, 1133)
H24: at (-3.486, 0.558, 0.500); force (704, -573, -658)

CN(C)/C(=C/c1ccc(C#N)cc1)C1CC1:

Energy above the relaxed shape: 156 meV

C1: at (-3.047, -1.534, 0.272); force (-10, -26, -28)
N2: at (-2.521, -0.243, 0.651); force (7, 30, 19)
C3: at (-3.083, 0.237, 1.905); force (20, -36, 0)
C4: at (-1.157, -0.020, 0.454); force (11, 21, 7)
C5: at (-0.353, -0.950, -0.119); force (14, 5, 2)
C6: at (1.063, -0.822, -0.471); force (-15, -20, -18)
C7: at (1.993, -0.070, 0.259); force (-41, -34, -41)
C8: at (3.324, -0.009, -0.120); force (-2429, -2054, -2049)
C9: at (3.766, -0.712, -1.243); force (-77, -25, -2)
C10: at (5.141, -0.645, -1.639); force (-31, 2, 11)
N11: at (6.252, -0.589, -1.961); force (29, 1, -6)
C12: at (2.863, -1.491, -1.968); force (1, -5, -13)
C13: at (1.535, -1.545, -1.578); force (28, 34, 33)
C14: at (-0.685, 1.349, 0.826); force (-10, -7, -20)
C15: at (-1.422, 2.545, 0.283); force (-25, -20, -25)
C16: at (-0.046, 2.221, -0.218); force (-20, -35, -18)
H17: at (-2.845, -1.728, -0.780); force (-5, 5, 21)
H18: at (-4.125, -1.521, 0.417); force (-3, -1, 3)
H19: at (-2.626, -2.354, 0.868); force (3, -1, -1)
H20: at (-2.742, 1.246, 2.109); force (-1, 7, 1)
H21: at (-4.168, 0.248, 1.824); force (-13, 4, 1)
H22: at (-2.805, -0.408, 2.749); force (-4, 16, -16)
H23: at (-0.787, -1.896, -0.407); force (-12, -13, -4)
H24: at (1.678, 0.457, 1.146); force (1, 4, 7)
H25: at (3.972, 0.527, 0.409); force (2552, 2115, 2094)
H26: at (3.205, -2.046, -2.830); force (-1, -5, -6)
H27: at (0.841, -2.149, -2.145); force (-16, -12, -10)
H28: at (-0.299, 1.456, 1.832); force (5, 2, 13)
H29: at (-1.541, 3.400, 0.930); force (-2, 13, 12)
H30: at (-2.255, 2.342, -0.374); force (19, 3, 14)
H31: at (0.773, 2.853, 0.086); force (24, 21, 9)
H32: at (0.042, 1.807, -1.212); force (0, 9, 12)

C=C[C@H](O)OC(=O)CNC(C)=O:

Energy above the relaxed shape: 3926 meV

C1: at (-1.065, 3.976, 2.485); force (-8, -46, -27)
C2: at (-0.694, 3.397, 1.348); force (182, -97, 69)
C3: at (-1.200, 2.066, 0.905); force (-1606, -19, 526)
O4: at (-1.892, 1.434, 1.915); force (494, 383, -307)
O5: at (-0.017, 1.304, 0.522); force (3695, 7752, 3576)
C6: at (0.054, 0.261, 0.011); force (-15530, -7498, -2801)
O7: at (-1.396, -0.318, -0.195); force (5844, 1822, 621)
C8: at (0.979, -0.587, -0.441); force (5531, -2071, -1271)
N9: at (0.639, -1.843, -1.048); force (-764, 440, 262)
C10: at (1.611, -2.672, -1.502); force (243, 191, 66)
C11: at (1.140, -3.972, -2.101); force (-76, 19, 13)
O12: at (2.790, -2.375, -1.422); force (88, -51, -24)
H13: at (-0.683, 4.948, 2.758); force (-17, 15, -18)
H14: at (-1.753, 3.487, 3.158); force (8, -1, 3)
H15: at (-0.004, 3.875, 0.667); force (5, 32, -20)
H16: at (-1.805, 2.145, -0.001); force (250, -236, -84)
H17: at (-2.327, 0.672, 1.517); force (139, -264, -322)
H18: at (1.605, -0.722, 0.444); force (798, -348, -129)
H19: at (1.547, 0.048, -1.122); force (841, -309, -279)
H20: at (-0.336, -2.081, -1.106); force (-144, 253, 125)
H21: at (0.056, -4.037, -2.178); force (13, 4, 4)
H22: at (1.504, -4.789, -1.481); force (6, 11, 5)
H23: at (1.582, -4.079, -3.088); force (5, 17, 12)

CCOC(=N)C[SiH3]:

Energy above the relaxed shape: 244 meV

C1: at (2.076, -1.730, 1.119); force (-1384, -1005, 1363)
C2: at (0.747, -1.677, 0.439); force (-1005, -522, -1518)
O3: at (0.561, -0.383, -0.089); force (-188, 2059, -481)
C4: at (-0.558, -0.093, -0.802); force (-945, -2181, 461)
N5: at (-1.459, -1.017, -1.009); force (2538, 876, 1110)
C6: at (-0.631, 1.343, -1.186); force (-198, -155, -141)
Si7: at (-1.184, 2.432, 0.227); force (-248, 477, -102)
H8: at (2.198, -2.769, 1.481); force (207, 586, -122)
H9: at (2.854, -1.468, 0.467); force (1059, 308, -848)
H10: at (2.051, -1.061, 1.976); force (236, 5, 59)
H11: at (-0.128, -1.903, 1.047); force (237, -209, 321)
H12: at (0.676, -2.304, -0.459); force (215, -523, 497)
H13: at (-2.213, -0.599, -1.485); force (-1167, 499, -847)
H14: at (0.355, 1.695, -1.456); force (262, 69, -269)
H15: at (-1.320, 1.458, -2.034); force (278, 29, 206)
H16: at (-1.216, 3.840, -0.256); force (-14, -218, 70)
H17: at (-2.523, 2.047, 0.689); force (-133, -48, -3)
H18: at (-0.256, 2.338, 1.344); force (250, -48, 245)

C=C[C@H](S/C=C\S(C)(=O)=O)[S@](C)=O:

Energy above the relaxed shape: 329 meV

C1: at (2.178, -3.177, -0.172); force (-10, -57, 64)
C2: at (1.160, -2.462, 0.305); force (40, -435, -340)
C3: at (0.619, -1.250, -0.377); force (-2, -651, 389)
S4: at (0.723, -0.003, 0.905); force (-541, 2649, -2016)
C5: at (0.405, 1.455, -0.300); force (277, -904, 1549)
C6: at (0.154, 2.724, 0.040); force (81, -512, 62)
S7: at (-0.021, 3.255, 1.695); force (37, -26, 197)
C8: at (-1.723, 2.943, 2.042); force (-3, 12, -12)
O9: at (0.193, 4.671, 1.732); force (10, -24, -30)
O10: at (0.754, 2.378, 2.528); force (-23, 1, -30)
S11: at (-1.137, -1.513, -0.862); force (62, 0, 51)
C12: at (-0.811, -2.713, -2.158); force (12, 26, 0)
O13: at (-1.568, -0.274, -1.553); force (-26, 36, -22)
H14: at (2.545, -4.045, 0.356); force (23, 22, 14)
H15: at (2.676, -2.906, -1.092); force (1, 1, -34)
H16: at (0.683, -2.744, 1.236); force (-22, -1, 7)
H17: at (1.172, -1.008, -1.286); force (46, 137, 100)
H18: at (0.439, 1.196, -1.349); force (67, -271, 132)
H19: at (0.014, 3.490, -0.708); force (-25, 18, -51)
H20: at (-1.914, 1.881, 1.910); force (-4, -17, -7)
H21: at (-2.336, 3.542, 1.375); force (-9, -3, 1)
H22: at (-1.880, 3.237, 3.078); force (13, 6, -13)
H23: at (-0.381, -3.615, -1.730); force (4, -3, 4)
H24: at (-0.143, -2.264, -2.892); force (1, -1, -6)
H25: at (-1.772, -2.930, -2.615); force (-9, -1, -8)

CC(=O)O[C@H](C[S@@](C)=O)N(C)C:

Energy above the relaxed shape: 385 meV

C1: at (-1.644, 2.834, 0.145); force (953, -571, 2498)
C2: at (-1.380, 1.357, -0.133); force (11, 2123, 177)
O3: at (-2.228, 0.580, -0.426); force (-1213, -1253, -380)
O4: at (-0.097, 1.067, -0.002); force (1220, -396, 60)
C5: at (0.313, -0.329, -0.253); force (19, -501, 947)
C6: at (0.592, -0.976, 1.124); force (229, 635, -355)
S7: at (-0.828, -0.953, 2.246); force (-675, -834, -525)
C8: at (-1.819, -2.241, 1.392); force (-108, 1597, -540)
O9: at (-0.357, -1.616, 3.478); force (261, 63, 372)
N10: at (1.399, -0.415, -1.163); force (487, 18, 1755)
C11: at (2.634, 0.237, -0.664); force (-82, -926, -1216)
C12: at (1.029, -0.005, -2.477); force (365, 2395, 700)
H13: at (-1.643, 2.949, 1.301); force (-22, -253, -1793)
H14: at (-0.807, 3.454, -0.188); force (-423, -56, -225)
H15: at (-2.621, 3.116, -0.187); force (-258, 212, -443)
H16: at (-0.541, -0.827, -0.677); force (-259, -44, -379)
H17: at (1.312, -0.373, 1.695); force (-11, -340, -236)
H18: at (0.923, -2.018, 1.022); force (12, 333, 26)
H19: at (-2.631, -2.465, 2.056); force (-440, 6, 280)
H20: at (-1.228, -3.112, 1.251); force (665, -672, -110)
H21: at (-2.191, -1.826, 0.437); force (107, -264, 508)
H22: at (2.937, -0.235, 0.252); force (75, -49, 412)
H23: at (3.450, 0.063, -1.391); force (-499, 75, 252)
H24: at (2.515, 1.297, -0.535); force (-97, 598, 141)
H25: at (0.131, -0.495, -2.746); force (-735, -504, -623)
H26: at (0.872, 1.125, -2.506); force (-8, -1091, -213)
H27: at (1.867, -0.228, -3.086); force (425, -299, -1090)

CN(C)C[C@H](Cl)c1ccc(C(F)(F)F)cc1:

Energy above the relaxed shape: 6608 meV

C1: at (-0.240, -1.300, 2.677); force (1368, -3799, 9294)
N2: at (-0.975, -0.884, 1.695); force (1200, -350, -6769)
C3: at (-2.212, -0.512, 2.041); force (-7411, -2679, -2470)
C4: at (-0.950, -1.969, 0.456); force (-1404, 3006, 4481)
C5: at (-1.404, -1.242, -0.780); force (13301, -1908, 812)
Cl6: at (-1.315, -2.453, -1.872); force (-722, -3179, -3981)
C7: at (-0.250, -0.140, -1.168); force (-1722, 2222, 545)
C8: at (-0.571, 1.292, -1.151); force (3967, -2494, -352)
C9: at (0.459, 2.277, -1.365); force (1861, -11430, -1090)
C10: at (1.777, 1.730, -1.702); force (-3867, 2105, 2224)
C11: at (2.815, 2.744, -1.835); force (-4745, 2780, 571)
F12: at (3.668, 2.353, -2.631); force (4914, -1141, -2747)
F13: at (3.279, 3.194, -0.688); force (976, -88, 545)
F14: at (2.223, 3.889, -2.427); force (652, -774, 510)
C15: at (2.036, 0.377, -1.634); force (3916, 4181, -2151)
C16: at (1.071, -0.460, -1.443); force (-3277, -5606, 1034)
H17: at (-0.870, -2.422, 3.275); force (1313, 2168, -1282)
H18: at (-0.278, -0.649, 3.681); force (-13, -890, -2389)
H19: at (0.795, -1.685, 2.670); force (-499, 542, -1212)
H20: at (-2.924, -0.151, 1.126); force (1952, -625, 1916)
H21: at (-2.908, -1.528, 2.422); force (1642, 2010, -635)
H22: at (-2.402, 0.155, 2.803); force (546, 1619, 1657)
H23: at (0.041, -2.332, 0.518); force (1097, -60, -771)
H24: at (-1.584, -2.793, 0.822); force (-313, 311, -420)
H25: at (-2.185, -0.812, -0.683); force (-10001, 5068, 901)
H26: at (-1.498, 1.483, -0.769); force (-2390, 1190, 553)
H27: at (0.189, 3.160, -1.252); force (-1564, 8072, 656)
H28: at (3.040, 0.121, -1.985); force (-344, -496, 571)
H29: at (1.367, -1.518, -1.460); force (-435, 247, -4)